Bond strengths (computed, isolated molecules, 298.15 K, machine-learned potential, ±0.5 kcal/mol):

**C#CC1CC1C=CC=C**

bond: radicals formed, bond dissociation enthalpy (kcal/mol)
- C-H: C#CC1C[C]1C=CC=C + [H], 91.5
- C-H: C#C[C]1CC1C=CC=C + [H], 99.0
- C-H: C#CC1CC1C=C[C]=C + [H], 100.6
- C-H: C#CC1CC1C=[C]C=C + [H], 102.9
- C-H: C#CC1CC1[C]=CC=C + [H], 108.4
- C-H: C#CC1[CH]C1C=CC=C + [H], 110.8
- C-H: [CH]=CC=CC1CC1C#C + [H], 112.5
- C-C: C#CC1[CH]C1 + [CH]=CC=C, 113.5
- C-C: [CH]=CC1CC1C#C + [CH]=C, 116.7
- C-H: [C]#CC1CC1C=CC=C + [H], 131.0
- C-C: [C]#C + C=CC=CC1[CH]C1, 133.8

**CCc1cc(C=O)no1**

- C-C: [CH3] + [CH2]c1cc(C=O)no1, 78.5
- C-H: C[CH]c1cc(C=O)no1 + [H], 87.3
- C-H: CCc1cc([C]=O)no1 + [H], 92.8
- C-C: CCc1c[c]no1 + [CH]=O, 101.1
- C-H: [CH2]Cc1cc(C=O)no1 + [H], 102.4
- C-C: [CH2]C + O=Cc1c[c]on1, 112.8
- C-H: CCc1[c]c(C=O)no1 + [H], 122.7

**CNCF**

- C-N: [CH3] + [NH]CF, 84.9
- C-N: C[NH] + [CH2]F, 92.1
- C-H: [CH2]NCF + [H], 94.7
- N-H: C[N]CF + [H], 99.1
- C-H: CN[CH]F + [H], 99.2
- C-F: [CH2]NC + [F], 112.4

**c1cnncn1**

- C-H: [c]1cnncn1 + [H], 105.3
- C-H: [c]1cncnn1 + [H], 109.0
- C-H: [c]1nccnn1 + [H], 110.3

**CSC(=O)CC(F)(F)F**

- C-S: C[S] + O=[C]CC(F)(F)F, 74.9
- C-S: [CH3] + O=C([S])CC(F)(F)F, 78.7
- C-C: CS[C]=O + [CH2]C(F)(F)F, 81.5
- C-C: [CH2]C(=O)SC + F[C](F)F, 91.7
- C-H: [CH2]SC(=O)CC(F)(F)F + [H], 96.0
- C-H: CSC(=O)[CH]C(F)(F)F + [H], 98.6
- C-F: CSC(=O)C[C](F)F + [F], 126.3

**O=C(O)CC(=O)NCS**

- C-S: [CH2]NC(=O)CC(=O)O + [SH], 69.8
- C-C: [CH2]C(=O)O + O=[C]NCS, 85.4
- S-H: O=C(O)CC(=O)NC[S] + [H], 88.5
- C-C: O=[C]O + [CH2]C(=O)NCS, 89.3
- C-H: O=C(O)CC(=O)N[CH]S + [H], 92.1
- C-H: O=C(O)[CH]C(=O)NCS + [H], 92.9
- C-N: [NH]C(=O)CC(=O)O + [CH2]S, 93.0
- C-N: O=[C]CC(=O)O + [NH]CS, 100.0
- N-H: O=C(O)CC(=O)[N]CS + [H], 109.8
- C-O: O=[C]CC(=O)NCS + [OH], 110.5
- O-H: [O]C(=O)CC(=O)NCS + [H], 111.8